**Bond lengths and angles (calculated, isolated molecules, atoms numbered as in the SMILES, hydrogens last)**

**CC(=O)O[C@@H]1CCCC[C@@H]1C**

bond     length (Å)
C1-C2    1.501
C2=O3    1.205
C2-O4    1.344
O4-C5    1.449
C5-C6    1.520
C6-C7    1.525
C7-C8    1.525
C8-C9    1.525
C9-C10   1.527
C10-C11  1.521
C10-C5   1.523

angle       value (degrees)
C1-C2-O3    125.2
C1-C2-O4    110.7
O3-C2-O4    124.1
C2-O4-C5    116.3
O4-C5-C6    109.4
O4-C5-C10   106.8
C6-C5-C10   112.2
C5-C6-C7    111.7
C6-C7-C8    110.9
C7-C8-C9    110.9
C8-C9-C10   111.7
C9-C10-C11  112.0
C9-C10-C5   111.0
C11-C10-C5  111.8

**Cc1cc(S(C)(=O)=O)on1**

bond    length (Å)
C1-C2   1.488
C2:C3   1.426
C3:C4   1.351
C4-S5   1.761
S5-C6   1.760
S5=O7   1.429
S5=O8   1.426
C4:O9   1.340
O9:N10  1.395
N10:C2  1.310

angle      value (degrees)
C1-C2-C3   128.6
C1-C2-N10  120.0
C3-C2-N10  111.3
C2-C3-C4   103.1
C3-C4-S5   130.4
C3-C4-O9   111.4
S5-C4-O9   118.2
C4-S5-C6   102.3
C4-S5-O7   105.5
C4-S5-O8   108.4
C6-S5-O7   109.3
C6-S5-O8   108.4
O7-S5-O8   121.3
C4-O9-N10  107.8